**Calculated bonds broken and formed (isolated molecules, 298.15 K, bond dissociation enthalpies in kJ/mol, from a machine-learned potential, ±2 kJ/mol)**

NC(CF)CCO + BrBr → NC(Br)CCO + FCBr: ΔH -26.7 kJ/mol
  broken: C-C in NC(CF)CCO 365.3, Br-Br in BrBr 192.5
  formed: C-Br in NC(Br)CCO 292.6, C-Br in FCBr 291.9